Computed isomers (isolated molecules, 298.15 K)

C6H13NSi (±0.18 kcal/mol):

| isomer | relative enthalpy (kcal/mol) |
| --- | --- |
| C=CCC/C([SiH3])=N/C | 0.0 |
| C=CCC/C([SiH3])=N\C | 1.6 |

C9H10O3S (±0.2 kcal/mol):

| isomer | relative enthalpy (kcal/mol) |
| --- | --- |
| COCC(=O)/C=C(\O)c1cccs1 | 0.0 |
| COCC(=O)/C=C(/O)c1cccs1 | 14.2 |

C4H6FNO2 (±0.18 kcal/mol):

| isomer | relative enthalpy (kcal/mol) |
| --- | --- |
| N/C(O)=C/C(=O)CF | 0.0 |
| N/C(O)=C\C(=O)CF | 5.4 |

C15H19NO (±0.3 kcal/mol):

| isomer | relative enthalpy (kcal/mol) |
| --- | --- |
| COc1ccc(/C=C/C=C/C=C/N(C)C)cc1 | 0.0 |
| COc1ccc(/C=C/C=C\C=C\N(C)C)cc1 | 1.0 |
| COc1ccc(/C=C/C=C/C=C\N(C)C)cc1 | 4.3 |
| COc1ccc(/C=C/C=C\C=C/N(C)C)cc1 | 5.8 |

C11H23N3S (±0.7 kcal/mol):

| isomer | relative enthalpy (kcal/mol) |
| --- | --- |
| C[C@@]1(N)CC[C@]2(C)[C@H](CCCC2(N)N)S1 | 0.0 |
| CN(C)CN1CCC[C@@H]2SCCCN[C@H]21 | 36.4 |

C8H16 (±0.18 kcal/mol):

| isomer | relative enthalpy (kcal/mol) |
| --- | --- |
| CC(C)/C=C/C(C)C | 0.0 |
| CC(C)/C=C\C(C)C | 1.4 |

C9H19N (±0.2 kcal/mol):

| isomer | relative enthalpy (kcal/mol) |
| --- | --- |
| CC(C)(C)C/C=C/CCN | 0.0 |
| CC(C)(C)C/C=C\CCN | 0.9 |

C16H17F3N4O (±0.3 kcal/mol):

| isomer | relative enthalpy (kcal/mol) |
| --- | --- |
| N#C[C@@H]1CC[C@@H](C(F)(F)F)C[C@H]1C(=O)N[C@H]1CCc2ncncc21 | 0.0 |
| N#C[C@@H]1CC[C@@H](C(F)(F)F)C[C@H]1C(=O)N[C@@H]1CCc2ncncc21 | 0.2 |
| N#C[C@@H]1CC[C@H](C(F)(F)F)C[C@@H]1C(=O)N[C@H]1CCc2ncncc21 | 1.1 |
| N#C[C@@H]1CC[C@H](C(F)(F)F)C[C@@H]1C(=O)N[C@@H]1CCc2ncncc21 | 1.3 |